## Calculated acidities (isolated molecules, 298.15 K, machine-learned potential, ±0.02 eV)

### CC(=O)OCCP(C)C

| ion formed | atom | deprotonation enthalpy (eV) |
| --- | --- | --- |
| [CH2-]C(=O)OCCP(C)C | C | 15.952 |

### CC(=O)OCC[SiH3]

| ion formed | atom | deprotonation enthalpy (eV) |
| --- | --- | --- |
| [CH2-]C(=O)OCC[SiH3] | C | 15.994 |

### CC(=O)OCC[Si](C)(C)C

| ion formed | atom | deprotonation enthalpy (eV) |
| --- | --- | --- |
| [CH2-]C(=O)OCC[Si](C)(C)C | C | 15.952 |

### COC(=O)CCOC(C)=O

| ion formed | atom | deprotonation enthalpy (eV) |
| --- | --- | --- |
| COC(=O)[CH-]COC(C)=O | C | 15.609 |
| [CH2-]C(=O)OCCC(=O)OC | C | 15.980 |

### CSCCOC(C)=O

| ion formed | atom | deprotonation enthalpy (eV) |
| --- | --- | --- |
| [CH2-]C(=O)OCCSC | C | 15.920 |

### CC(=O)OCB(O)O

| ion formed | atom | deprotonation enthalpy (eV) |
| --- | --- | --- |
| CC(=O)OCB([O-])O | O | 15.336 |